# Tautomeric equilibria (calculated, gas phase, 298.15 K, ±0.6 kcal/mol)

tautomer A,tautomer B,ΔH (A to B) (kcal/mol),ΔG (A to B) (kcal/mol)
CSc1cccc(CC=[N+]([O-])O)c1,CSc1cccc(CC[N+](=O)[O-])c1,-11.6,-11.4